**Electron affinities of radicals (calculated, gas phase, 298.15 K, ±0.02 eV)**

| radical | anion | electron affinity (eV) |
| --- | --- | --- |
| CCOC(=O)[C](N)SC | CCOC(=O)[C-](N)SC | 1.285 |
| CN(C)[C](N)C(=O)OCBr | CN(C)[C-](N)C(=O)OCBr | 1.536 |
| CN(C)C([NH])C(=O)OCBr | CN(C)C([NH-])C(=O)OCBr | 1.841 |
| CN(C)[C](N)C(=O)OCC#N | CN(C)[C-](N)C(=O)OCC#N | 1.380 |
| CN(C)C([NH])C(=O)OCC#N | CN(C)C([NH-])C(=O)OCC#N | 1.889 |
| CN(C)C(N)C(=O)O[CH]C#N | CN(C)C(N)C(=O)O[CH-]C#N | 1.907 |
| CN(C)[C](N)C(=O)OCC(=O)O | CN(C)[C-](N)C(=O)OCC(=O)O | 1.921 |
| CN(C)C([NH])C(=O)OCC(=O)O | CN(C)C([NH-])C(=O)OCC(=O)O | 2.010 |
| CN(C)C(N)C(=O)O[CH]C(=O)O | CN(C)C(N)C(=O)O[CH-]C(=O)O | 2.067 |
| CN(C)C(N)C(=O)OCC([O])=O | CN(C)C(N)C(=O)OCC(=O)[O-] | 4.044 |
| CN(C)[C](N)C(=O)OCC(C)(C)C | CN(C)[C-](N)C(=O)OCC(C)(C)C | 0.979 |
| CN(C)C([NH])C(=O)OCC(C)(C)C | CN(C)C([NH-])C(=O)OCC(C)(C)C | 1.630 |
| CN(C)[C](N)C(=O)OCC1CC1 | CN(C)[C-](N)C(=O)OCC1CC1 | 0.915 |
| CN(C)C([NH])C(=O)OCC1CC1 | CN(C)C([NH-])C(=O)OCC1CC1 | 1.569 |
| CN(C)[C](N)C(=O)OCC=O | CN(C)[C-](N)C(=O)OCC=O | 1.325 |
| CN(C)C([NH])C(=O)OCC=O | CN(C)C([NH-])C(=O)OCC=O | 1.813 |
| CN(C)C(N)C(=O)O[CH]C=O | CN(C)C(N)C(=O)O[CH-]C=O | 2.310 |
| CN(C)[C](N)C(=O)OCCO | CN(C)[C-](N)C(=O)OCCO | 1.369 |
| CN(C)C([NH])C(=O)OCCO | CN(C)C([NH-])C(=O)OCCO | 1.766 |
| CN(C)C(N)C(=O)OCC[O] | CN(C)C(N)C(=O)OCC[O-] | 2.399 |